Computed geometry (gas phase, Å, at the energy minimum)

24
C12H11N
H 1.0930 -0.7011 -3.2365
C 0.5400 0.8868 -1.8848
H -1.7948 -2.2714 1.6462
H 0.0486 0.4935 -3.9969
C 0.2294 0.3025 0.6692
C -0.9642 -0.9043 -2.6253
C -1.2799 -1.5887 0.9785
C 0.5558 0.5052 3.4492
H 0.6942 0.5963 4.5170
H -0.9528 -1.9136 -3.0318
C -0.4367 -0.5948 1.5411
C -0.8318 -0.8917 -1.1282
H 0.0072 1.8373 -1.9804
C 0.2342 -0.0498 -3.0731
H 1.5596 2.0046 0.5601
N -1.4918 -1.7467 -0.3095
H -0.7616 -1.1714 3.5955
C 1.0557 1.3119 1.2202
C 1.2109 1.4076 2.5803
H 1.8418 2.1808 2.9961
H 1.6017 1.1191 -1.8014
C 0.0093 0.1117 -0.7114
H -1.9144 -0.4468 -2.9131
C -0.2534 -0.4771 2.9390
SMILES: c1ccc2c3c(ncc2c1)CCC3